## Bonds broken and formed (calculated, isolated molecules, 298.15 K, bond dissociation enthalpies in kJ/mol, from a machine-learned potential, ±2 kJ/mol)

CC(=NO)c1ccco1 + S -> Sc1ccco1 + CC=NO: ΔH 47.6 kJ/mol
  broken: C-C in CC(=NO)c1ccco1 499.3, S-H in S 380.5
  formed: C-S in Sc1ccco1 396.5, C-H in CC=NO 435.7

CC(=O)CCC=NO + O -> OCC=NO + CC(C)=O: ΔH 56.4 kJ/mol
  broken: C-C in CC(=O)CCC=NO 294.9, O-H in O 496.4
  formed: C-O in OCC=NO 331.7, C-H in CC(C)=O 403.2